A molecule relaxed and distorted, calculated positions (Å). Atoms in the order of the SMILES, hydrogens last

# NC(=O)c1ccc([N+](=O)[O-])s1

7.378 eV higher:
atom x y z
N1 -2.598 1.734 -0.528
C2 -1.880 0.642 -1.080
O3 -1.838 0.527 -2.259
C4 -0.633 0.244 -0.433
C5 -0.193 0.574 0.924
C6 1.058 -0.320 1.052
C7 1.329 -0.824 0.033
N8 2.585 -1.830 0.158
O9 2.621 -2.478 -1.030
O10 3.254 -1.850 0.951
S11 0.343 -0.817 -1.388
H12 -2.351 1.656 0.615
H13 -3.359 1.928 -0.894
H14 -0.528 1.299 1.347
H15 1.743 -0.120 2.059

Relaxed:
atom x y z
N1 -2.536 1.641 -0.379
C2 -1.736 0.820 -1.109
O3 -1.941 0.555 -2.277
C4 -0.551 0.273 -0.404
C5 -0.042 0.549 0.845
C6 1.121 -0.201 1.130
C7 1.433 -1.010 0.075
N8 2.551 -1.917 0.019
O9 2.686 -2.566 -1.010
O10 3.278 -1.973 0.999
S11 0.372 -0.892 -1.257
H12 -2.474 1.672 0.620
H13 -3.393 1.935 -0.812
H14 -0.466 1.272 1.524
H15 1.701 -0.161 2.036